Computed electron affinities of radicals (isolated molecules, 298.15 K, ±0.02 eV):

radical: anion, electron affinity (eV)
- C=C(C=CP(C)C)C[O]: C=C(C=CP(C)C)C[O-], 2.169
- C=C(C=CP(C)C)c1ccc([NH])cc1: C=C(C=CP(C)C)c1ccc([NH-])cc1, 1.918
- [CH2]S(=O)C=CC(=C)c1ccc(C)cc1: C=C(C=CS([CH2-])=O)c1ccc(C)cc1, 1.962
- C=C(C=C[S])CC#N: C=C(C=C[S-])CC#N, 2.685
- C=C([CH]C#N)C=CS: C=C(C=CS)[CH-]C#N, 1.997
- C=C(C=C[S])CCl: C=C(C=C[S-])CCl, 2.487